Bonds broken and formed, calculated (gas phase, 298.15 K, bond dissociation enthalpies in kJ/mol, from a machine-learned potential, ±2 kJ/mol):

C=CCC1CN1C(=C)C + ClCl (chlorine) -> C=C(C)N1CC1Cl + C=CCCl; broken C-C in C=CCC1CN1C(=C)C 343.9, Cl-Cl in ClCl (chlorine) 242.0; formed C-Cl in C=C(C)N1CC1Cl 372.7, C-Cl in C=CCCl 290.4; ΔH 585.9 - 663.1 = -77.2 kJ/mol